## Deprotonation enthalpies, calculated (gas phase, 298.15 K, machine-learned potential, ±0.5 kcal/mol)

### CC(C)COCC=O

ion formed,atom,deprotonation enthalpy (kcal/mol)
CC(C)CO[CH-]C=O,C,363.8

### O=CCC(CCO)COc1ccccc1

ion formed,atom,deprotonation enthalpy (kcal/mol)
O=C[CH-]C(CCO)COc1ccccc1,C,346.0
O=CCC(CC[O-])COc1ccccc1,O,366.8

### O=C(S)Cc1ccccc1

ion formed,atom,deprotonation enthalpy (kcal/mol)
O=C([S-])Cc1ccccc1,S,332.7
O=C(S)[CH-]c1ccccc1,C,342.6

### CCC(O)C(=O)NCSC

ion formed,atom,deprotonation enthalpy (kcal/mol)
CCC(O)C(=O)[N-]CSC,N,343.9
CCC([O-])C(=O)NCSC,O,354.5
CC[C-](O)C(=O)NCSC,C,368.8

### COP(OC)OCCC(C)=O

ion formed,atom,deprotonation enthalpy (kcal/mol)
COP(OC)OC[CH-]C(C)=O,C,355.7
[CH2-]C(=O)CCOP(OC)OC,C,360.9